## Deprotonation enthalpies, calculated (gas phase, 298.15 K, from a machine-learned potential, ±3 kJ/mol)

### CS(=O)(=O)C1C(=O)NC(=O)C1Cc1ccccc1

ion formed: atom | deprotonation enthalpy (kJ/mol)
CS(=O)(=O)C1C(=O)[N-]C(=O)C1Cc1ccccc1: N | 1374.8
CS(=O)(=O)[C-]1C(=O)NC(=O)C1Cc1ccccc1: C | 1390.3
CS(=O)(=O)C1C(=O)NC(=O)[C-]1Cc1ccccc1: C | 1435.4
[CH2-]S(=O)(=O)C1C(=O)NC(=O)C1Cc1ccccc1: C | 1483.7

### O=CC(O)Cl

O=C[C-](O)Cl: C | 1486.8

### COC(=O)COC(=O)C(O)Cc1ccccc1

COC(=O)[CH-]OC(=O)C(O)Cc1ccccc1: C | 1505.4
COC(=O)COC(=O)C([O-])Cc1ccccc1: O | 1511.0
COC(=O)COC(=O)[C-](O)Cc1ccccc1: C | 1515.4

### CC(C(=O)Nc1ccncn1)[Si](C)(C)C

CC(C(=O)[N-]c1ccncn1)[Si](C)(C)C: N | 1429.4
C[C-](C(=O)Nc1ccncn1)[Si](C)(C)C: C | 1466.4